Reaction enthalpies from bond strengths (computed, isolated molecules, 298.15 K, bond dissociation enthalpies in kJ/mol, ±2 kJ/mol)

CCC(=O)CC(C)(C)C + Br -> CC(C)(C)CC(=O)CBr + C; broken C-C in CCC(=O)CC(C)(C)C 352, Br-H in Br 365; formed C-Br in CC(C)(C)CC(=O)CBr 261, C-H in C 438; ΔH 717 - 699 = 18 kJ/mol

CSc1ccc(C2CC2)cc1 + S -> SC1CC1 + CSc1ccccc1; broken C-C in CSc1ccc(C2CC2)cc1 470, S-H in S 380; formed C-S in SC1CC1 349, C-H in CSc1ccccc1 471; ΔH 850 - 820 = 30 kJ/mol